Proton affinities of NC1CCCC1Br, calculated (isolated molecules, 298.15 K, machine-learned potential, ±1.8 kJ/mol):

ion formed: atom, proton affinity (kJ/mol)
- [NH3+]C1CCCC1Br: N, 918